## Isomers of C17H21N3O2S, computed (gas phase, 298.15 K, ±0.014 eV)

isomer: ΔH relative to the lowest isomer listed (eV)
CC(=O)Nc1ncnc2c([C@H](O)CC(C)(C)[C@H]3CS3)cccc12: 0.000
CC(=O)Nc1ncnc2c([C@H](O)CC(C)(C)[C@@H]3CS3)cccc12: 0.002